Bond dissociation enthalpy by substituent, computed (gas phase, 298.15 K, machine-learned potential, ±0.5 kcal/mol):

substituent,molecule,product,bond dissociation enthalpy (kcal/mol)
isopropyl,CC(C)c1ccc([SiH3])[nH]1,CC(C)C1=CC=C([SiH3])[N]1 + [H],93.8
vinyl,C=Cc1ccc([SiH3])[nH]1,C=CC1=CC=C([SiH3])[N]1 + [H],91.1
H,[SiH3]c1ccc[nH]1,[SiH3]C1=CC=C[N]1 + [H],97.3
benzyl,[SiH3]c1ccc(Cc2ccccc2)[nH]1,[SiH3]C1=CC=C(Cc2ccccc2)[N]1 + [H],94.5
hydroxymethyl,OCc1ccc([SiH3])[nH]1,OCC1=CC=C([SiH3])[N]1 + [H],93.2
isopropenyl,C=C(C)c1ccc([SiH3])[nH]1,C=C(C)C1=CC=C([SiH3])[N]1 + [H],91.0

substituent,molecule,product,bond dissociation enthalpy (kcal/mol)
formyl,O=Cc1cccc(OP(=O)(O)O)c1,O=Cc1c[c]ccc1 + [O]P(=O)(O)O,106.3
methylsulfonyl,CS(=O)(=O)c1cccc(OP(=O)(O)O)c1,CS(=O)(=O)c1c[c]ccc1 + [O]P(=O)(O)O,106.4
acetamido,CC(=O)Nc1cccc(OP(=O)(O)O)c1,CC(=O)Nc1c[c]ccc1 + [O]P(=O)(O)O,107.6
nitro,O=[N+]([O-])c1cccc(OP(=O)(O)O)c1,O=[N+]([O-])c1c[c]ccc1 + [O]P(=O)(O)O,106.2
ethyl,CCc1cccc(OP(=O)(O)O)c1,CCc1c[c]ccc1 + [O]P(=O)(O)O,106.6
methylthio,CSc1cccc(OP(=O)(O)O)c1,CSc1c[c]ccc1 + [O]P(=O)(O)O,107.0
dimethylphosphino,CP(C)c1cccc(OP(=O)(O)O)c1,CP(C)c1c[c]ccc1 + [O]P(=O)(O)O,106.4
tert-butyl,CC(C)(C)c1cccc(OP(=O)(O)O)c1,CC(C)(C)c1c[c]ccc1 + [O]P(=O)(O)O,106.9

substituent,molecule,product,bond dissociation enthalpy (kcal/mol)
allyl,C=CCNC(=O)NCF,C=CCNC(=O)[N]CF + [H],104.6
carboxymethyl,O=C(O)CNC(=O)NCF,O=C(O)CNC(=O)[N]CF + [H],105.2
propargyl,C#CCNC(=O)NCF,C#CCNC(=O)[N]CF + [H],104.8
benzyl,O=C(NCF)NCc1ccccc1,O=C([N]CF)NCc1ccccc1 + [H],104.4
H,NC(=O)NCF,NC(=O)[N]CF + [H],105.9
4-(trifluoromethyl)phenyl,O=C(NCF)Nc1ccc(C(F)(F)F)cc1,O=C([N]CF)Nc1ccc(C(F)(F)F)cc1 + [H],103.6
fluoromethyl,O=C(NCF)NCF,O=C([N]CF)NCF + [H],106.1
ethyl,CCNC(=O)NCF,CCNC(=O)[N]CF + [H],104.1